**Molecules in contact, calculated (gas phase, best geometry found, against the relaxed molecules far apart, from a machine-learned potential, ±0.1 kcal/mol)**

| pair | energy gained on contact (kcal/mol) |
| --- | --- |
| CC(C)BC[SiH3] with Cc1ccccc1 (toluene) | 4.6 |